Geometry and vibrations of C=C/C=C/N[C@@H](C=C)[C@@H]1CO1, C9H13NO (calculated, isolated molecules, Å, at the energy minimum)

Vibrational wavenumbers, cm⁻¹: 47, 80, 95, 117, 124, 164, 198, 226, 277, 293, 364, 408, 466, 490, 528, 588, 658, 679, 699, 810, 833, 884, 902, 911, 943, 947, 961, 990, 1015, 1019, 1023, 1059, 1105, 1151, 1166, 1177, 1206, 1256, 1285, 1296, 1304, 1318, 1326, 1351, 1357, 1440, 1448, 1465, 1524, 1528, 1655, 1694, 1708, 3011, 3123, 3137, 3138, 3143, 3149, 3159, 3166, 3171, 3223, 3242, 3248, 3617
Zero-point energy: 533 kJ/mol
Entropy at 298.15 K (vibrations below 60 cm^-1 counted as 60): 447.8 J/(mol K)
Rotational constants (GHz): 2.118, 0.551, 0.485

24
C=C/C=C/N[C@@H](C=C)[C@@H]1CO1 C9H13NO
H -2.7142 -2.1145 2.5686
C -1.0160 -0.4704 -0.7528
H -0.9755 -0.7170 1.3488
C 1.6276 2.0782 -0.2913
C -1.4796 -0.9483 0.4185
C -3.1625 -2.3155 1.6048
O 1.9990 2.1384 -1.6677
H 2.4110 2.3923 0.3898
H -4.0366 -2.9483 1.5822
H 0.4652 0.4180 -1.8469
H -3.1314 -2.0225 -0.4667
H 1.3824 4.1012 -1.1228
C 2.0275 -1.4210 0.1025
C 1.0318 3.0789 -1.1679
H 2.7698 -2.1005 0.4939
C 0.8836 0.8269 0.1343
H 0.2460 1.1093 0.9800
H 2.5013 0.1099 1.4467
C -2.6499 -1.7974 0.4798
H 0.0244 2.9211 -1.5280
H 1.4058 -1.7691 -0.7102
N 0.0301 0.4032 -0.9396
H -1.5159 -0.7478 -1.6732
C 1.8761 -0.2051 0.6173